Computed deprotonation enthalpies of Nc1ccc2c(C=O)c[nH]c2c1 (gas phase, 298.15 K, from a machine-learned potential, ±2 kJ/mol)

ion formed,atom,deprotonation enthalpy (kJ/mol)
Nc1ccc2c(C=O)c[n-]c2c1,N,1408.3
[NH-]c1ccc2c(C=O)c[nH]c2c1,N,1513.2